Computed vibrations (isolated molecules, harmonic)

**C[C@H]1C[C@@H]2CCC[C@H]2CCN1, C10H19N**

Vibrational wavenumbers, cm⁻¹: 72, 106, 139, 226, 243, 263, 296, 326, 337, 381, 413, 482, 509, 549, 563, 633, 759, 780, 826, 851, 874, 902, 914, 931, 948, 977, 986, 1020, 1029, 1056, 1072, 1099, 1109, 1117, 1151, 1171, 1182, 1210, 1220, 1233, 1259, 1277, 1286, 1310, 1319, 1329, 1331, 1346, 1352, 1361, 1382, 1386, 1397, 1408, 1410, 1420, 1482, 1484, 1494, 1496, 1496, 1500, 1508, 1511, 1516, 2934, 2943, 2985, 3005, 3016, 3021, 3029, 3037, 3039, 3048, 3058, 3064, 3073, 3087, 3088, 3104, 3105, 3116, 3533
Zero-point energy: 737 kJ/mol
Entropy at 298.15 K (vibrations below 60 cm^-1 counted as 60): 411.7 J/(mol K)
Rotational constants (GHz): 1.836, 0.839, 0.626

**C[C@H]1C[C@H]2CCCC[C@H]2N1, C9H17N**

Vibrational wavenumbers, cm⁻¹: 38, 148, 178, 243, 290, 305, 336, 375, 412, 444, 475, 575, 627, 685, 785, 786, 848, 856, 877, 879, 925, 946, 951, 999, 1032, 1041, 1062, 1067, 1079, 1113, 1122, 1147, 1162, 1193, 1215, 1252, 1260, 1283, 1302, 1314, 1323, 1351, 1362, 1375, 1380, 1388, 1393, 1404, 1408, 1421, 1443, 1483, 1487, 1494, 1498, 1501, 1504, 1506, 2918, 2958, 3010, 3020, 3028, 3031, 3038, 3045, 3054, 3061, 3072, 3077, 3088, 3100, 3107, 3116, 3527
Zero-point energy: 662 kJ/mol
Entropy at 298.15 K (vibrations below 60 cm^-1 counted as 60): 388.5 J/(mol K)
Rotational constants (GHz): 2.373, 1.019, 0.911

**C[C@H]1C[C@H]2CCCO[C@H]2[C@H]1C[C@@]1(C(=O)O)[C@H](F)C[C@@H]1B(O)OC=O, C16H24BFO6**

Vibrational wavenumbers, cm⁻¹: 24, 33, 45, 54, 62, 73, 96, 104, 113, 121, 136, 145, 177, 185, 198, 213, 220, 259, 276, 289, 309, 340, 363, 368, 375, 391, 410, 446, 456, 467, 498, 515, 531, 561, 581, 598, 628, 657, 669, 728, 746, 765, 772, 782, 802, 810, 850, 870, 881, 889, 895, 916, 917, 931, 948, 974, 1004, 1014, 1026, 1040, 1056, 1062, 1064, 1084, 1085, 1093, 1102, 1121, 1135, 1142, 1148, 1160, 1169, 1178, 1207, 1229, 1230, 1235, 1242, 1247, 1253, 1270, 1273, 1290, 1299, 1303, 1310, 1317, 1321, 1336, 1348, 1358, 1369, 1374, 1380, 1382, 1392, 1402, 1405, 1414, 1418, 1422, 1429, 1436, 1483, 1488, 1494, 1497, 1501, 1508, 1510, 1515, 1760, 1774, 2974, 2977, 3015, 3020, 3030, 3037, 3042, 3048, 3061, 3070, 3077, 3079, 3080, 3084, 3087, 3090, 3096, 3100, 3103, 3107, 3117, 3148, 3698, 3763
Zero-point energy: 1056 kJ/mol
Entropy at 298.15 K (vibrations below 60 cm^-1 counted as 60): 663.3 J/(mol K)
Rotational constants (GHz): 0.387, 0.153, 0.131

**C[C@H]1C[C@H]2CCCO[C@H]2[C@@H]1C[C@@]1(C(=O)O)[C@@H](F)C[C@@H]1B(O)OC=O, C16H24BFO6**

Vibrational wavenumbers, cm⁻¹: 23, 30, 38, 49, 53, 74, 87, 92, 118, 122, 138, 148, 174, 181, 195, 203, 223, 242, 258, 276, 285, 299, 315, 346, 359, 388, 404, 425, 450, 474, 488, 506, 535, 552, 572, 625, 633, 675, 686, 707, 745, 757, 787, 793, 817, 850, 862, 873, 883, 898, 914, 915, 937, 946, 959, 983, 997, 1012, 1017, 1036, 1045, 1061, 1065, 1069, 1087, 1095, 1101, 1112, 1125, 1143, 1152, 1170, 1172, 1180, 1200, 1205, 1211, 1231, 1241, 1252, 1255, 1264, 1275, 1280, 1292, 1300, 1310, 1324, 1337, 1355, 1356, 1365, 1365, 1374, 1378, 1392, 1396, 1400, 1409, 1416, 1417, 1419, 1423, 1431, 1480, 1485, 1493, 1493, 1496, 1504, 1505, 1508, 1764, 1787, 2965, 2981, 2995, 3007, 3018, 3025, 3027, 3041, 3045, 3068, 3070, 3083, 3085, 3090, 3094, 3094, 3095, 3100, 3105, 3105, 3116, 3148, 3698, 3771
Zero-point energy: 1054 kJ/mol
Entropy at 298.15 K (vibrations below 60 cm^-1 counted as 60): 669.8 J/(mol K)
Rotational constants (GHz): 0.413, 0.145, 0.124

**C[C@H]1C[C@@H]2CCCO[C@H]2[C@@H]1C[C@@]1(C(=O)O)[C@H](B(O)OC=O)C[C@H]1F, C16H24BFO6**

Vibrational wavenumbers, cm⁻¹: 21, 28, 38, 47, 54, 66, 72, 86, 110, 119, 125, 140, 177, 181, 207, 218, 244, 253, 266, 279, 301, 310, 327, 348, 370, 372, 416, 430, 441, 492, 496, 505, 513, 533, 582, 594, 612, 636, 656, 673, 732, 787, 802, 808, 820, 848, 858, 863, 885, 889, 900, 912, 941, 954, 969, 976, 1000, 1004, 1014, 1026, 1044, 1053, 1062, 1069, 1073, 1105, 1126, 1133, 1136, 1144, 1154, 1160, 1174, 1183, 1202, 1211, 1222, 1232, 1244, 1253, 1260, 1262, 1268, 1285, 1289, 1300, 1316, 1322, 1335, 1341, 1343, 1356, 1365, 1370, 1375, 1379, 1393, 1398, 1409, 1413, 1420, 1423, 1436, 1444, 1477, 1479, 1483, 1496, 1500, 1503, 1506, 1509, 1762, 1814, 2938, 2985, 3001, 3014, 3018, 3023, 3028, 3033, 3036, 3044, 3068, 3073, 3080, 3082, 3087, 3089, 3090, 3097, 3106, 3107, 3147, 3171, 3704, 3764
Zero-point energy: 1053 kJ/mol
Entropy at 298.15 K (vibrations below 60 cm^-1 counted as 60): 671.7 J/(mol K)
Rotational constants (GHz): 0.447, 0.148, 0.129

**C[C@H]1C[C@H]2CCN[C@]2(N(C(=O)c2ccccc2)C(C)(C)C)O1, C18H26N2O2**

Vibrational wavenumbers, cm⁻¹: 46, 52, 75, 80, 100, 114, 138, 146, 184, 200, 208, 242, 243, 266, 277, 280, 296, 320, 327, 343, 372, 387, 407, 416, 421, 430, 435, 439, 469, 523, 538, 552, 595, 624, 639, 640, 676, 698, 712, 741, 777, 817, 822, 831, 848, 864, 871, 901, 914, 936, 938, 945, 946, 951, 968, 989, 992, 1009, 1017, 1018, 1042, 1046, 1052, 1061, 1073, 1098, 1099, 1129, 1148, 1155, 1161, 1174, 1194, 1195, 1207, 1227, 1227, 1241, 1256, 1260, 1286, 1294, 1311, 1323, 1336, 1348, 1355, 1365, 1389, 1392, 1397, 1399, 1422, 1425, 1454, 1479, 1483, 1484, 1495, 1502, 1503, 1511, 1518, 1518, 1520, 1526, 1527, 1538, 1546, 1627, 1649, 1686, 3012, 3030, 3032, 3034, 3038, 3040, 3047, 3079, 3079, 3094, 3103, 3111, 3115, 3129, 3136, 3139, 3142, 3145, 3176, 3181, 3184, 3188, 3196, 3202, 3209, 3632
Zero-point energy: 1101 kJ/mol
Entropy at 298.15 K (vibrations below 60 cm^-1 counted as 60): 596.8 J/(mol K)
Rotational constants (GHz): 0.433, 0.267, 0.249